**Conformers, computed (gas phase, atoms numbered as in the SMILES, hydrogens last, machine-learned potential, ±0.004 eV)**

CC[C@@H]1CCCC[C@H]2CCC[C@H]21

conformer: shape; energy above the lowest (eV)
- 1: C1-C2-C3-C4 64°; 0.000
- 2: C1-C2-C3-C4 -68°; 0.014
- 3: C1-C2-C3-C4 61°; 0.047
- 4: C1-C2-C3-C4 -56°; 0.068
- 5: C1-C2-C3-C4 72°; 0.092

C=CO[C@@H](/C=C/CC(C)=O)CF

conformer: shape | energy above the lowest (eV)
- 1: C1-C2-O3-C4 -8°; C2-O3-C4-C5 82°; O3-C4-C5-C6 8°; C5-C6-C7-C8 106°; C6-C7-C8-C9 47° | 0.000
- 2: C1-C2-O3-C4 -6°; C2-O3-C4-C5 82°; O3-C4-C5-C6 5°; C5-C6-C7-C8 109°; C6-C7-C8-C9 47° | 0.023
- 3: C1-C2-O3-C4 1°; C2-O3-C4-C5 155°; O3-C4-C5-C6 -2°; C5-C6-C7-C8 116°; C6-C7-C8-C9 -80° | 0.059
- 4: C1-C2-O3-C4 1°; C2-O3-C4-C5 156°; O3-C4-C5-C6 1°; C5-C6-C7-C8 -123°; C6-C7-C8-C9 173° | 0.059
- 5: C1-C2-O3-C4 -10°; C2-O3-C4-C5 82°; O3-C4-C5-C6 -1°; C5-C6-C7-C8 118°; C6-C7-C8-C9 172° | 0.078

C=CO[C@@H](/C=C\CC(C)=O)CF

- 1: C1-C2-O3-C4 3°; C2-O3-C4-C5 76°; O3-C4-C5-C6 -154°; C5-C6-C7-C8 99°; C6-C7-C8-C9 83° | 0.000
- 2: C1-C2-O3-C4 -2°; C2-O3-C4-C5 74°; O3-C4-C5-C6 -154°; C5-C6-C7-C8 141°; C6-C7-C8-C9 -177° | 0.005
- 3: C1-C2-O3-C4 -8°; C2-O3-C4-C5 79°; O3-C4-C5-C6 46°; C5-C6-C7-C8 -123°; C6-C7-C8-C9 87° | 0.027
- 4: C1-C2-O3-C4 1°; C2-O3-C4-C5 158°; O3-C4-C5-C6 -156°; C5-C6-C7-C8 -113°; C6-C7-C8-C9 154° | 0.034
- 5: C1-C2-O3-C4 0°; C2-O3-C4-C5 158°; O3-C4-C5-C6 -120°; C5-C6-C7-C8 -74°; C6-C7-C8-C9 -155° | 0.042

C=CC[C@@](N)(C#N)CCc1ccccc1

- 1: C1-C2-C3-C4 112°; C2-C3-C4-N5 -63°; C3-C4-N5-H21 52°; C3-C4-C8-C9 178°; C4-C8-C9-C10 176° | 0.000
- 2: C1-C2-C3-C4 113°; C2-C3-C4-N5 -62°; C3-C4-N5-H21 172°; C3-C4-C8-C9 -80°; C4-C8-C9-C10 63° | 0.024
- 3: C1-C2-C3-C4 124°; C2-C3-C4-N5 65°; C3-C4-N5-H21 -177°; C3-C4-C8-C9 -161°; C4-C8-C9-C10 -62° | 0.037
- 4: C1-C2-C3-C4 -122°; C2-C3-C4-N5 -175°; C3-C4-N5-H21 58°; C3-C4-C8-C9 68°; C4-C8-C9-C10 -85° | 0.082
- 5: C1-C2-C3-C4 110°; C2-C3-C4-N5 -61°; C3-C4-N5-H21 -179°; C3-C4-C8-C9 73°; C4-C8-C9-C10 89° | 0.122

C[Si](C)(C)CC(=O)O/N=C\Oc1ccccc1

- 1: C1-Si2-C5-C6 -64°; Si2-C5-C6-O7 88°; C5-C6-O8-N9 178°; C6-O8-N9-C10 -166°; N9-C10-O11-C12 -171° | 0.000
- 2: C1-Si2-C5-C6 82°; Si2-C5-C6-O7 105°; C5-C6-O8-N9 -180°; C6-O8-N9-C10 -165°; N9-C10-O11-C12 -170° | 0.001
- 3: C1-Si2-C5-C6 61°; Si2-C5-C6-O7 91°; C5-C6-O8-N9 179°; C6-O8-N9-C10 -164°; N9-C10-O11-C12 -172° | 0.001
- 4: C1-Si2-C5-C6 160°; Si2-C5-C6-O7 -106°; C5-C6-O8-N9 177°; C6-O8-N9-C10 156°; N9-C10-O11-C12 -166° | 0.002
- 5: C1-Si2-C5-C6 75°; Si2-C5-C6-O7 97°; C5-C6-O8-N9 180°; C6-O8-N9-C10 -170°; N9-C10-O11-C12 169° | 0.003

CP(C)(=O)CC(=O)OCCl

- 1: C1-P2-C5-C6 -63°; P2-C5-C6-O7 78°; C5-C6-O8-C9 176°; C6-O8-C9-Cl10 -84° | 0.000
- 2: C1-P2-C5-C6 -60°; P2-C5-C6-O7 -88°; C5-C6-O8-C9 -173°; C6-O8-C9-Cl10 83° | 0.002
- 3: C1-P2-C5-C6 73°; P2-C5-C6-O7 -75°; C5-C6-O8-C9 -176°; C6-O8-C9-Cl10 -85° | 0.057
- 4: C1-P2-C5-C6 -56°; P2-C5-C6-O7 2°; C5-C6-O8-C9 -176°; C6-O8-C9-Cl10 84° | 0.073